Tautomeric equilibria, calculated (gas phase, 298.15 K, ±0.02 eV)

| tautomer A | tautomer B | ΔH (A to B) (eV) | ΔG (A to B) (eV) | B at equilibrium (%) |
| --- | --- | --- | --- | --- |
| Cc1csc(C(=N)O)n1 | Cc1csc(C(N)=O)n1 | -0.532 | -0.560 | >99 |
| C=CCOC(O)C(=O)CN | C=CCOC(=O)C(O)CN | -0.664 | -0.620 | >99 |
| C=CCOC(O)C(O)=CN | C=CCOC(=O)C(O)CN | -0.979 | -0.973 | >99 |
| C=CCOC(O)C(O)C=N | C=CCOC(=O)C(O)CN | -0.854 | -0.878 | >99 |
| C=CCOC(O)=C(O)CN | C=CCOC(=O)C(O)CN | -1.063 | -1.072 | >99 |
| C#CCCOOC(=C)O | C#CCCOOC(C)=O | -1.083 | -1.099 | >99 |
| N=C(S)Nc1ccco1 | NC(=S)Nc1ccco1 | -0.476 | -0.460 | >99 |
| N=C(S)N=C1CC=CO1 | NC(=S)Nc1ccco1 | -0.724 | -0.730 | >99 |
| NC(S)=Nc1ccco1 | NC(=S)Nc1ccco1 | -0.268 | -0.260 | >99 |
| NC(=S)N=C1CC=CO1 | NC(=S)Nc1ccco1 | -0.259 | -0.274 | >99 |
| CCC=C(O)CCO | CCCC(=O)CCO | -0.492 | -0.500 | >99 |
| CCCC(O)=CCO | CCCC(=O)CCO | -0.450 | -0.469 | >99 |
| OC(=CC(O)C1CC1)CC1CO1 | O=C(CC1CO1)CC(O)C1CC1 | -0.401 | -0.402 | >99 |
| OC(=CC1CO1)CC(O)C1CC1 | O=C(CC1CO1)CC(O)C1CC1 | -0.295 | -0.324 | >99 |
| C=C(O)Oc1cc(=N)[nH][nH]1 | CC(=O)Oc1cc(N)n[nH]1 | -1.973 | -1.998 | >99 |
| C=C(O)Oc1cc(N)n[nH]1 | CC(=O)Oc1cc(N)n[nH]1 | -1.177 | -1.191 | >99 |
| CC(=O)Oc1cc(N)[nH]n1 | CC(=O)Oc1cc(N)n[nH]1 | -0.068 | -0.044 | 85 |
| C=C(O)OC1=NN=C(N)C1 | CC(=O)Oc1cc(N)n[nH]1 | -1.419 | -1.453 | >99 |